## Reaction thermochemistry (computed, gas phase, 298.15 K, machine-learned potential, ±0.03 eV)

reaction: type | reaction enthalpy (eV)
NC(CCCO)B(O)O + methane (C) → 1-butanol (CCCCO) + NCB(O)O: exchange of groups with methane | 0.155
C=CCCC(=O)OO + hydrogen bromide (Br) → CC(Br)CCC(=O)OO: addition of hydrogen bromide to the C=C bond | -0.872
C#CCCOC=CN + hydrogen chloride (Cl) → C#CCCOC(Cl)CN: addition of hydrogen chloride to the C=C bond | -0.605
CN(C)CC(C)(C)C=O + hydrogen cyanide (C#N) → CN(C)CC(C)(C)C(O)C#N: addition of hydrogen cyanide to the carbonyl group | -0.795